**Conformers, computed (gas phase, atoms numbered as in the SMILES, hydrogens last, ±0.1 kcal/mol)**

C=C/C=N\CCc1ccccc1

conformer,shape,relative energy (kcal/mol)
1,C1-C2-C3-N4 180°; C3-N4-C5-C6 100°; N4-C5-C6-C7 -70°; C5-C6-C7-C8 -84°,0.00
2,C1-C2-C3-N4 -179°; C3-N4-C5-C6 91°; N4-C5-C6-C7 176°; C5-C6-C7-C8 93°,1.29
3,C1-C2-C3-N4 -180°; C3-N4-C5-C6 180°; N4-C5-C6-C7 -180°; C5-C6-C7-C8 -88°,1.30

C=C/C=N/C[SiH3]

conformer,shape,relative energy (kcal/mol)
1,C1-C2-C3-N4 -4°; C3-N4-C5-Si6 -110°,0.00
2,C1-C2-C3-N4 180°; C3-N4-C5-Si6 -180°,0.56

C=C/C=N\C[SiH3]

conformer,shape,relative energy (kcal/mol)
1,C1-C2-C3-N4 -179°; C3-N4-C5-Si6 -94°,0.00
2,C1-C2-C3-N4 180°; C3-N4-C5-Si6 179°,2.26
3,C1-C2-C3-N4 45°; C3-N4-C5-Si6 -108°,3.24
4,C1-C2-C3-N4 56°; C3-N4-C5-Si6 111°,4.42

C=C/C=N/Cc1ccc(Cl)cc1

conformer,shape,relative energy (kcal/mol)
1,C1-C2-C3-N4 179°; C3-N4-C5-C6 -123°; N4-C5-C6-C7 -47°,0.00
2,C1-C2-C3-N4 180°; C3-N4-C5-C6 126°; N4-C5-C6-C7 10°,0.09
3,C1-C2-C3-N4 180°; C3-N4-C5-C6 124°; N4-C5-C6-C7 -12°,0.11
4,C1-C2-C3-N4 -2°; C3-N4-C5-C6 121°; N4-C5-C6-C7 -11°,2.74
5,C1-C2-C3-N4 0°; C3-N4-C5-C6 -123°; N4-C5-C6-C7 131°,2.76